One bond to hydrogen stretched or pressed: calculated positions (nm) and forces (kJ/mol/nm, ±9); atoms in the order of the SMILES, hydrogens last

molecule	bond	relaxed length (nm)	length (nm)	force on H, away from its neighbour (kJ/mol/nm)	energy above the relaxed shape (kJ/mol)
O=C(/C=C\C1CCC1)CCO	C9–H22	0.1094	0.0962	6099	35.3
O=P(O)(O)Cc1ccccc1	O3–H12	0.0963	0.1155	-5110	61.0

**O=C(/C=C\C1CCC1)CCO**

O1: at (0.1261, -0.0298, -0.0575); force (-11, -32, 18)
C2: at (0.0827, 0.0772, -0.0974); force (72, -3, 80)
C3: at (-0.0399, 0.1392, -0.0430); force (25, 0, -41)
C4: at (-0.1301, 0.0765, 0.0342); force (1, -12, 1)
C5: at (-0.1259, -0.0640, 0.0821); force (-14, -7, 12)
C6: at (-0.2562, -0.1286, 0.1345); force (-1, 4, 4)
C7: at (-0.1724, -0.1983, 0.2438); force (4, -24, -8)
C8: at (-0.0640, -0.0906, 0.2221); force (6, -3, 8)
C9: at (0.1539, 0.1549, -0.2059); force (3816, -1303, 4125)
C10: at (0.2722, 0.0795, -0.2636); force (47, -3, 110)
O11: at (0.3725, 0.0564, -0.1669); force (43, -17, -20)
H12: at (-0.0571, 0.2424, -0.0708); force (-3, 4, 5)
H13: at (-0.2154, 0.1349, 0.0673); force (-13, 8, 7)
H14: at (-0.0766, -0.1285, 0.0098); force (6, 1, -5)
H15: at (-0.3136, -0.1903, 0.0658); force (3, 1, 1)
H16: at (-0.3216, -0.0529, 0.1781); force (-4, 1, -1)
H17: at (-0.2157, -0.2078, 0.3430); force (-2, 1, -1)
H18: at (-0.1377, -0.2961, 0.2105); force (-4, 19, 7)
H19: at (0.0407, -0.1198, 0.2242); force (-3, 7, 2)
H20: at (-0.0795, -0.0053, 0.2883); force (5, -4, -10)
H21: at (0.1870, 0.2497, -0.1627); force (72, -28, 79)
H22: at (0.0903, 0.1769, -0.2746); force (-4027, 1387, -4366)
H23: at (0.2378, -0.0148, -0.3070); force (-5, 1, -4)
H24: at (0.3183, 0.1381, -0.3428); force (-6, 5, -1)
H25: at (0.3326, -0.0020, -0.1017); force (-7, -2, 1)

**O=P(O)(O)Cc1ccccc1**

O1: at (-0.0167, -0.2717, 0.0883); force (-44, -19, -89)
P2: at (0.0332, -0.1582, 0.1653); force (-52, -289, 189)
O3: at (0.1316, -0.1924, 0.2848); force (-814, -4255, 2179)
O4: at (-0.0815, -0.0749, 0.2377); force (-77, 34, -19)
C5: at (0.1295, -0.0370, 0.0750); force (53, 49, 15)
C6: at (0.0458, 0.0319, -0.0295); force (4, -13, 34)
C7: at (0.0007, 0.1621, -0.0092); force (-4, 14, 4)
C8: at (-0.0788, 0.2250, -0.1044); force (2, 6, -1)
C9: at (-0.1144, 0.1578, -0.2208); force (4, -13, 6)
C10: at (-0.0702, 0.0275, -0.2413); force (-7, -14, -21)
C11: at (0.0093, -0.0353, -0.1462); force (-24, 24, -26)
H12: at (0.1066, -0.2943, 0.3330); force (915, 4486, -2282)
H13: at (-0.1655, -0.0862, 0.1923); force (26, 8, 15)
H14: at (0.1697, 0.0346, 0.1466); force (-2, 2, -9)
H15: at (0.2132, -0.0905, 0.0301); force (7, -12, -5)
H16: at (0.0280, 0.2144, 0.0815); force (-1, -5, -9)
H17: at (-0.1128, 0.3262, -0.0876); force (-1, 2, 1)
H18: at (-0.1762, 0.2065, -0.2948); force (4, 0, -4)
H19: at (-0.0979, -0.0255, -0.3314); force (8, 12, 20)
H20: at (0.0417, -0.1373, -0.1612); force (6, -15, 2)